Conformers (calculated, gas phase, atoms numbered as in the SMILES, hydrogens last, ±0.4 kJ/mol)

**O=C1[C@@H](B(O)O)CC[C@@H]1S**

conformer: shape | relative energy (kJ/mol)
- 1: C2-C3-B4-O5 151°; C3-B4-O5-H12 179°; C3-B4-O6-H13 4°; C8-C9-S10-H19 -159°; hydrogen bond O6-H···O1 2.00 Å | 0.0
- 2: C2-C3-B4-O5 152°; C3-B4-O5-H12 179°; C3-B4-O6-H13 4°; C8-C9-S10-H19 -66°; hydrogen bond O6-H···O1 1.98 Å | 6.4
- 3: C2-C3-B4-O5 -29°; C3-B4-O5-H12 4°; C3-B4-O6-H13 -1°; C8-C9-S10-H19 -156°; hydrogen bond O5-H···O1 2.01 Å | 12.5
- 4: C2-C3-B4-O5 -109°; C3-B4-O5-H12 177°; C3-B4-O6-H13 -179°; C8-C9-S10-H19 -55° | 36.8

**O=C1[C@@H](S)CC[C@H]1B(O)O**

- 1: C2-C3-S4-H12 -56°; C6-C7-B8-O9 153°; C7-B8-O9-H18 -4°; C7-B8-O10-H19 -179°; hydrogen bond O9-H···O1 1.99 Å | 0.0
- 2: C2-C3-S4-H12 50°; C6-C7-B8-O9 -26°; C7-B8-O9-H18 -178°; C7-B8-O10-H19 -5°; hydrogen bond O10-H···O1 2.01 Å | 8.9
- 3: C2-C3-S4-H12 57°; C6-C7-B8-O9 155°; C7-B8-O9-H18 -5°; C7-B8-O10-H19 0°; hydrogen bond O9-H···O1 2.01 Å | 20.6
- 4: C2-C3-S4-H12 -50°; C6-C7-B8-O9 87°; C7-B8-O9-H18 4°; C7-B8-O10-H19 -4° | 26.9
- 5: C2-C3-S4-H12 -51°; C6-C7-B8-O9 -137°; C7-B8-O9-H18 -177°; C7-B8-O10-H19 178° | 32.7

**NS(=O)(=O)[C@@H]1CC[C@@H]2CCCC[C@@H]21**

- 1: H14-N1-S2-O3 6°; N1-S2-C5-C6 -68°; C7 on C8 axial; C5 on C13 equatorial | 0.0
- 2: H14-N1-S2-O3 130°; N1-S2-C5-C6 174°; C7 on C8 axial; C5 on C13 equatorial | 3.0
- 3: H14-N1-S2-O3 123°; N1-S2-C5-C6 51°; C7 on C8 axial; C5 on C13 equatorial | 3.5
- 4: H14-N1-S2-O3 130°; N1-S2-C5-C6 -65° | 15.9
- 5: H14-N1-S2-O3 130°; N1-S2-C5-C6 -70° | 17.1

**NS(=O)(=O)[C@@H]1CC[C@H]2CCCC[C@@H]21**

- 1: H14-N1-S2-O3 2°; N1-S2-C5-C6 -57°; C7 on C8 equatorial; C5 on C13 equatorial | 0.0
- 2: H14-N1-S2-O3 -119°; N1-S2-C5-C6 -172°; C7 on C8 equatorial; C5 on C13 equatorial | 1.6
- 3: H14-N1-S2-O3 -8°; N1-S2-C5-C6 64°; C7 on C8 equatorial; C5 on C13 equatorial | 5.1
- 4: H14-N1-S2-O3 -131°; N1-S2-C5-C6 -56° | 27.4

**NS(=O)(=O)[C@@H]1CC[C@H]2CCCC[C@H]21**

- 1: H14-N1-S2-O3 -1°; N1-S2-C5-C6 -64°; C7 on C8 equatorial; C5 on C13 axial | 0.0
- 2: H14-N1-S2-O3 -128°; N1-S2-C5-C6 57°; C7 on C8 equatorial; C5 on C13 axial | 0.4
- 3: H14-N1-S2-O3 -128°; N1-S2-C5-C6 -60°; C7 on C8 axial; C5 on C13 equatorial | 1.8
- 4: H14-N1-S2-O3 -3°; N1-S2-C5-C6 179°; C7 on C8 equatorial; C5 on C13 axial | 2.6
- 5: H14-N1-S2-O3 -129°; N1-S2-C5-C6 64°; C7 on C8 axial; C5 on C13 equatorial | 3.7

**C=Cc1cc(N(C)C)cc(N(C)O)c1**

- 1: C1-C2-C3-C4 -176°; C4-C5-N6-C7 -17°; C9-C10-N11-C12 118°; C10-N11-O13-H29 -113° | 0.0
- 2: C1-C2-C3-C4 -13°; C4-C5-N6-C7 -164°; C9-C10-N11-C12 65°; C10-N11-O13-H29 112° | 1.4
- 3: C1-C2-C3-C4 -179°; C4-C5-N6-C7 -179°; C9-C10-N11-C12 32°; C10-N11-O13-H29 -56° | 8.7